## Computed bond strengths (gas phase, 298.15 K, some bonds left out, machine-learned potential, ±0.03 eV)

### CC(C)(C[Si](C)(C)C)c1ccccc1

bond: radicals formed; bond dissociation enthalpy (eV)
C-C: methyl radical ([CH3]) + C[C](C[Si](C)(C)C)c1ccccc1; 3.132
C-C: C[C](C)c1ccccc1 + [CH2][Si](C)(C)C; 3.138
C-Si: [CH2]C(C)(C)c1ccccc1 + C[Si](C)C; 3.910
C-Si: C[Si](C)CC(C)(C)c1ccccc1 + methyl radical ([CH3]); 3.982
C-C: C[C](C)C[Si](C)(C)C + phenyl radical ([c]1ccccc1); 4.165
C-H: CC(C)([CH][Si](C)(C)C)c1ccccc1 + hydrogen atom ([H]); 4.208
C-H: [CH2][Si](C)(C)CC(C)(C)c1ccccc1 + hydrogen atom ([H]); 4.392
C-H: [CH2]C(C)(C[Si](C)(C)C)c1ccccc1 + hydrogen atom ([H]); 4.415
C-H: CC(C)(C[Si](C)(C)C)c1[c]cccc1 + hydrogen atom ([H]); 4.825
C-H: CC(C)(C[Si](C)(C)C)c1c[c]ccc1 + hydrogen atom ([H]); 4.870
C-H: CC(C)(C[Si](C)(C)C)c1cc[c]cc1 + hydrogen atom ([H]); 4.899

### CC(C)(Cc1nc(S)cnc1C(C=NO)(CO)NO)CC(F)F

C-N: CC(C)(Cc1nc(S)cnc1[C](C=NO)CO)CC(F)F + [NH]O; 2.308
N-O: CC(C)(Cc1nc(S)cnc1C(C=[N])(CO)NO)CC(F)F + hydroxyl radical ([OH]); 2.661
N-O: CC(C)(Cc1nc(S)cnc1C([NH])(C=NO)CO)CC(F)F + hydroxyl radical ([OH]); 2.712
C-C: CC(C)(Cc1nc(S)cnc1[C](C=NO)NO)CC(F)F + [CH2]O; 2.832
C-C: C[C](C)CC(F)F + [CH2]c1nc(S)cnc1C(C=NO)(CO)NO; 3.169
O-H: CC(C)(Cc1nc(S)cnc1C(C=NO)(CO)N[O])CC(F)F + hydrogen atom ([H]); 3.295
C-C: CC(C)(Cc1[c]ncc(S)n1)CC(F)F + OC[C](C=NO)NO; 3.356
N-H: CC(C)(Cc1nc(S)cnc1C(C=NO)(CO)[N]O)CC(F)F + hydrogen atom ([H]); 3.497
C-C: CC(C)(Cc1nc(S)cnc1[C](CO)NO)CC(F)F + [CH]=NO; 3.563
O-H: CC(C)(Cc1nc(S)cnc1C(C=N[O])(CO)NO)CC(F)F + hydrogen atom ([H]); 3.613
C-S: CC(C)(Cc1n[c]cnc1C(C=NO)(CO)NO)CC(F)F + sulfanyl radical ([SH]); 3.647
S-H: CC(C)(Cc1nc([S])cnc1C(C=NO)(CO)NO)CC(F)F + hydrogen atom ([H]); 3.686
C-C: C[C](C)Cc1nc(S)cnc1C(C=NO)(CO)NO + [CH2]C(F)F; 3.726
C-H: CC(C)([CH]c1nc(S)cnc1C(C=NO)(CO)NO)CC(F)F + hydrogen atom ([H]); 3.818
C-C: [CH2]C(C)(C)Cc1nc(S)cnc1C(C=NO)(CO)NO + F[CH]F; 4.104
C-H: CC(C)(Cc1nc(S)cnc1C([CH]O)(C=NO)NO)CC(F)F + hydrogen atom ([H]); 4.151
C-C: [CH2]C(C)(C)CC(F)F + OCC(C=NO)(NO)c1[c]nc(S)cn1; 4.232
C-O: [CH2]C(C=NO)(NO)c1ncc(S)nc1CC(C)(C)CC(F)F + hydroxyl radical ([OH]); 4.292
C-H: CC(C)(C[C](F)F)Cc1nc(S)cnc1C(C=NO)(CO)NO + hydrogen atom ([H]); 4.340
C-H: CC(C)([CH]C(F)F)Cc1nc(S)cnc1C(C=NO)(CO)NO + hydrogen atom ([H]); 4.344
C-H: [CH2]C(C)(Cc1nc(S)cnc1C(C=NO)(CO)NO)CC(F)F + hydrogen atom ([H]); 4.387
C-H: CC(C)(Cc1nc(S)cnc1C([C]=NO)(CO)NO)CC(F)F + hydrogen atom ([H]); 4.550
C-H: CC(C)(Cc1nc(S)[c]nc1C(C=NO)(CO)NO)CC(F)F + hydrogen atom ([H]); 4.665
O-H: CC(C)(Cc1nc(S)cnc1C(C=NO)(C[O])NO)CC(F)F + hydrogen atom ([H]); 4.696
C-F: CC(C)(C[CH]F)Cc1nc(S)cnc1C(C=NO)(CO)NO + fluorine atom ([F]); 5.190

### CC(C)(Cl)c1cccc2scnc12

C-Cl: C[C](C)c1cccc2scnc12 + chlorine atom ([Cl]); 3.184
C-C: methyl radical ([CH3]) + C[C](Cl)c1cccc2scnc12; 3.324
C-C: C[C](C)Cl + [c]1cccc2scnc12; 4.328
C-H: [CH2]C(C)(Cl)c1cccc2scnc12 + hydrogen atom ([H]); 4.419
C-H: CC(C)(Cl)c1cccc2s[c]nc12 + hydrogen atom ([H]); 4.792
C-H: CC(C)(Cl)c1[c]ccc2scnc12 + hydrogen atom ([H]); 4.887
C-H: CC(C)(Cl)c1c[c]cc2scnc12 + hydrogen atom ([H]); 4.905
C-H: CC(C)(Cl)c1cc[c]c2scnc12 + hydrogen atom ([H]); 4.932

### CC(C)(F)C1CCC2CSCCC2C1

C-C: C[C](C)F + [CH]1CCC2CSCCC2C1; 3.820
C-C: methyl radical ([CH3]) + C[C](F)C1CCC2CSCCC2C1; 3.927
C-H: CC(C)(F)C1CCC2[CH]SCCC2C1 + hydrogen atom ([H]); 4.104
C-H: CC(C)(F)C1CCC2CS[CH]CC2C1 + hydrogen atom ([H]); 4.242
C-H: CC(C)(F)[C]1CCC2CSCCC2C1 + hydrogen atom ([H]); 4.242
C-H: CC(C)(F)C1CCC2CSCC[C]2C1 + hydrogen atom ([H]); 4.251
C-H: CC(C)(F)C1CCC2CSC[CH]C2C1 + hydrogen atom ([H]); 4.260
C-H: CC(C)(F)C1CC[C]2CSCCC2C1 + hydrogen atom ([H]); 4.286
C-H: CC(C)(F)C1[CH]CC2CSCCC2C1 + hydrogen atom ([H]); 4.288
C-H: CC(C)(F)C1C[CH]C2CSCCC2C1 + hydrogen atom ([H]); 4.302
C-H: CC(C)(F)C1[CH]C2CCSCC2CC1 + hydrogen atom ([H]); 4.364
C-H: [CH2]C(C)(F)C1CCC2CSCCC2C1 + hydrogen atom ([H]); 4.570
C-F: C[C](C)C1CCC2CSCCC2C1 + fluorine atom ([F]); 5.122

### CC(C)(NO)N1CCC1

N-O: CC(C)([NH])N1CCC1 + hydroxyl radical ([OH]); 2.693
C-N: C[C](C)N1CCC1 + [NH]O; 2.812
O-H: CC(C)(N[O])N1CCC1 + hydrogen atom ([H]); 3.184
C-N: C[C](C)NO + C1C[N]C1; 3.400
N-H: CC(C)([N]O)N1CCC1 + hydrogen atom ([H]); 3.524
C-H: CC(C)(NO)N1[CH]CC1 + hydrogen atom ([H]); 4.014
C-H: CC(C)(NO)N1C[CH]C1 + hydrogen atom ([H]); 4.433
C-H: [CH2]C(C)(NO)N1CCC1 + hydrogen atom ([H]); 4.441

### CC(C)(NS(=O)(=O)C1CCCN1)c1ncnc(NC(F)(F)F)n1

N-S: CC(C)([NH])c1ncnc(NC(F)(F)F)n1 + O=[S](=O)C1CCCN1; 2.895
C-S: CC(C)(N[S](=O)=O)c1ncnc(NC(F)(F)F)n1 + [CH]1CCCN1; 2.933
C-C: methyl radical ([CH3]) + C[C](NS(=O)(=O)C1CCCN1)c1ncnc(NC(F)(F)F)n1; 2.993
C-N: C[C](C)c1ncnc(NC(F)(F)F)n1 + [NH]S(=O)(=O)C1CCCN1; 3.248
C-H: CC(C)(NS(=O)(=O)[C]1CCCN1)c1ncnc(NC(F)(F)F)n1 + hydrogen atom ([H]); 3.821
C-H: CC(C)(NS(=O)(=O)C1CC[CH]N1)c1ncnc(NC(F)(F)F)n1 + hydrogen atom ([H]); 4.006
N-H: CC(C)(NS(=O)(=O)C1CCC[N]1)c1ncnc(NC(F)(F)F)n1 + hydrogen atom ([H]); 4.077
C-H: CC(C)(NS(=O)(=O)C1[CH]CCN1)c1ncnc(NC(F)(F)F)n1 + hydrogen atom ([H]); 4.202
C-C: C[C](C)NS(=O)(=O)C1CCCN1 + FC(F)(F)Nc1n[c]ncn1; 4.214
C-H: CC(C)(NS(=O)(=O)C1C[CH]CN1)c1ncnc(NC(F)(F)F)n1 + hydrogen atom ([H]); 4.242
C-N: CC(C)(NS(=O)(=O)C1CCCN1)c1ncnc([NH])n1 + F[C](F)F; 4.393
C-H: [CH2]C(C)(NS(=O)(=O)C1CCCN1)c1ncnc(NC(F)(F)F)n1 + hydrogen atom ([H]); 4.471
N-H: CC(C)([N]S(=O)(=O)C1CCCN1)c1ncnc(NC(F)(F)F)n1 + hydrogen atom ([H]); 4.491
C-H: CC(C)(NS(=O)(=O)C1CCCN1)c1n[c]nc(NC(F)(F)F)n1 + hydrogen atom ([H]); 4.718
C-N: CC(C)(NS(=O)(=O)C1CCCN1)c1n[c]ncn1 + [NH]C(F)(F)F; 4.802
N-H: CC(C)(NS(=O)(=O)C1CCCN1)c1ncnc([N]C(F)(F)F)n1 + hydrogen atom ([H]); 4.815
C-F: CC(C)(NS(=O)(=O)C1CCCN1)c1ncnc(N[C](F)F)n1 + fluorine atom ([F]); 5.410